## Conformers of C/C=C/C=C\C=C/C(C)(C)C, calculated (isolated molecules, atoms numbered as in the SMILES, hydrogens last, from a machine-learned potential, ±0.1 kcal/mol)

| conformer | shape | relative energy (kcal/mol) |
| --- | --- | --- |
| 1 | C2-C3-C4-C5 -179°; C4-C5-C6-C7 180°; C6-C7-C8-C9 -61° | 0.00 |
| 2 | C2-C3-C4-C5 -39°; C4-C5-C6-C7 169°; C6-C7-C8-C9 -173° | 3.06 |
| 3 | C2-C3-C4-C5 176°; C4-C5-C6-C7 -71°; C6-C7-C8-C9 -128° | 3.20 |